Geometry (computed, isolated molecules, Å, at the energy minimum)

37
C13H16Cl2N2O3S
H -1.7538 2.9161 -1.4301
H -3.0722 1.2535 -0.4447
C -0.7676 0.3549 -2.0094
C 1.8176 2.2999 -2.7712
S 0.2075 -0.8725 -2.8962
H 2.3455 2.3878 -1.8138
H 0.7494 1.3448 -0.8477
H 2.5646 -2.2353 3.1375
H 1.8913 -1.8234 4.7334
N 0.5686 -1.4649 1.8973
C -1.1751 2.3151 -0.7300
H 3.3076 1.0629 -3.6054
C -0.5623 -1.0765 1.3264
H 1.6611 -3.4362 4.0891
C 2.2241 1.0089 -3.4606
C -0.7599 -2.0140 3.7892
C 1.7296 -2.3844 3.8134
Cl -2.6558 -1.3767 -1.0641
H 2.1507 -0.1954 -1.6360
N -1.7787 -1.0829 1.8533
Cl -0.9161 -2.6310 5.3849
O 0.4245 2.4472 -2.5466
C -1.4353 -0.1174 -0.7166
O -3.0794 -1.6003 3.6500
O -0.3822 -0.6370 0.0681
H 1.7634 0.9595 -4.4478
H 2.1022 3.1486 -3.3905
H 2.4886 -1.0968 -3.0976
C -0.0653 1.6236 -1.5212
H -0.7724 2.9805 0.0298
C -1.8715 -1.5624 3.0857
H -2.0150 1.1459 0.9486
C 0.4711 -1.9390 3.1448
H -1.5716 0.6660 -2.6796
H -3.7001 -1.2729 2.9876
C -2.0336 1.1760 -0.1353
C 1.9005 -0.2719 -2.6946
SMILES: Cc1nc(O[C@@]2(Cl)CC[C@@H]3OCCCS[C@H]32)nc(O)c1Cl

37
C13H16Cl2N2O3S
H -3.4858 -0.4777 2.8203
H 1.9100 2.3293 -1.1241
C -2.5142 -1.1505 1.0426
H -0.2617 2.1145 0.9886
H -2.0778 -1.4805 3.1053
O -1.1424 -0.2145 -2.0586
H -0.9817 2.8682 -1.8498
Cl -4.1718 -3.1805 1.7580
H -3.7507 -3.6912 -2.0982
H 0.1995 3.5832 0.1205
S 2.1386 -0.6746 -1.4786
C -0.8768 2.0931 -1.0964
H 0.4433 -0.0434 0.0444
H 3.9618 -0.3254 1.7704
C 3.8768 -0.1289 0.6996
C -0.2423 0.8387 -1.7422
H 4.2356 1.9425 1.1028
H 3.3286 -2.0902 -0.0169
C -3.2161 -2.5834 -0.7137
N -2.5131 -1.8957 -1.5910
O 2.2413 1.7201 0.8095
C 3.5736 1.3454 0.4754
N -1.7951 -0.4440 0.1498
C -2.4795 -0.6958 2.4647
H 2.0315 -1.2574 0.8183
C 0.0854 2.5057 0.0321
H 3.7693 1.6049 -0.5672
C 0.9024 0.4517 -0.8120
O -3.9131 -3.6320 -1.1484
C -3.2502 -2.2518 0.6455
C 2.8601 -1.1173 0.1246
H 4.8601 -0.3166 0.2620
C 1.3939 1.8073 -0.3105
H -1.8611 0.1926 2.5450
C -1.8308 -0.8601 -1.1045
H -1.8623 1.8460 -0.7148
Cl 0.4147 1.2682 -3.3525
SMILES: Cc1nc(O[C@@]2(Cl)CC[C@H]3OCCCS[C@@H]32)nc(O)c1Cl

41
C13H18N8O2
C -1.2712 1.5569 -5.4418
C -0.7948 -0.5284 0.4577
N -0.5034 2.5773 -5.7089
H -4.8077 0.1364 0.3033
C 0.9556 -1.4198 3.4603
N -1.2199 1.3004 -4.1164
C 1.4291 0.7170 2.2368
C -0.1643 -0.1801 -1.6958
N 0.1907 -0.4314 -0.4336
H 3.0151 -2.0232 3.3075
H 1.5174 0.7783 -2.5850
C 2.3882 -1.4382 3.9870
H -4.0935 -0.4084 -2.2576
H 0.3052 -0.8971 4.1662
C 2.8633 0.7020 2.7602
H 3.5064 0.1993 2.0318
C -1.9841 0.3383 -3.3825
H 2.4192 -1.9399 4.9544
N -0.4056 2.2249 -3.5489
H 1.3758 1.2033 1.2632
H 3.2325 1.7234 2.8537
N 0.0119 2.9732 -4.5003
H 2.3813 0.5307 4.8470
N -3.7880 -0.3502 -1.3025
C 0.9854 -0.1684 -2.6577
H 0.5670 -2.4318 3.3455
O -0.4924 -0.6906 1.7369
H 1.4631 -1.2497 1.3744
O -3.0082 -0.0499 -3.9044
C -2.4695 -0.3150 -1.0389
H -1.8589 0.9856 -6.1355
N -2.1028 -0.5295 0.2215
H 0.7864 1.2708 2.9266
C -1.5065 -0.0300 -2.0614
C 2.9521 -0.0253 4.0977
H -4.3664 -1.4128 0.2427
C 0.8992 -0.7004 2.1288
H 3.9858 -0.0572 4.4439
H 0.6827 -0.3183 -3.6899
N -4.7425 -0.6586 -0.3222
H 1.6664 -0.9636 -2.3642
SMILES: Cc1nc(OC2CCCCC2)nc(NN)c1C(=O)n1cnnn1

36
C10H18N4O3S
C 2.9065 1.0067 0.7329
H 5.5958 3.4363 -0.0006
H 4.2433 3.6304 1.1533
N -2.9445 -2.6853 -2.3537
H -2.4324 -0.0171 -1.7106
C -3.7320 -0.8932 -0.2429
H -1.7622 -2.7949 -0.6569
H -3.6415 -1.5429 0.6341
H -4.0992 0.0711 0.1100
H -3.0144 -2.1465 -3.2086
H 3.9112 3.4196 -0.5976
N 2.0924 0.6219 -0.3269
H 2.4101 0.3819 -1.2501
H 1.9032 2.2968 3.5402
H 3.5147 1.5705 3.3490
H -4.1625 -3.4543 -0.8800
C -1.3602 -0.2325 0.1142
S 4.5617 1.4095 0.4459
C -4.2415 -2.7346 -1.6980
H 2.1498 0.5979 3.9161
N -4.7284 -1.4872 -1.1250
C 2.1053 1.0324 1.8448
N 0.8245 0.6520 1.4978
O -0.1126 -0.0133 -0.5705
C 0.8758 0.4077 0.2095
O 5.3219 1.1234 1.6231
H -1.1964 -0.9530 0.9177
C -2.3549 -0.7458 -0.8962
C -1.9352 -2.0959 -1.4825
H -0.9984 -2.0060 -2.0295
C 4.5681 3.1622 0.2285
H -4.9495 -0.8378 -1.8706
O 4.8968 0.8181 -0.8193
H -4.9796 -3.1054 -2.4056
H -1.6827 0.7070 0.5645
C 2.4468 1.4004 3.2431
SMILES: Cc1nc(OCC2CNCNC2)[nH]c1S(C)(=O)=O

32
C13H15NO3
H -0.3196 1.3812 -3.3757
H -0.4279 -2.9761 -0.8465
H 1.7175 0.2885 -3.0608
C 0.9065 -0.1395 -2.4721
H -2.7756 -1.3908 3.1258
C 2.6518 -1.1167 1.3560
O -1.3623 -2.0460 0.6470
C -1.7386 -0.8831 1.2030
H 4.2752 0.1328 0.7062
C 2.7248 0.0003 -0.7680
C 3.3116 -0.2883 0.4563
O -0.0240 1.8866 -1.4414
N -1.5272 0.3545 0.6228
C -0.2398 0.8835 -2.4102
C -2.0699 1.1965 1.4515
H -1.0520 -1.3829 -1.2828
C -2.4014 -0.7293 2.3714
C -0.5302 -1.9449 -0.5133
H -3.1455 3.0224 1.4695
H 0.5577 -1.0218 -3.0148
H 3.0963 -1.3518 2.3127
H -1.5090 3.1319 2.1144
C -2.1235 2.6720 1.3418
C 1.4125 -1.6408 1.0175
H -1.1942 0.3875 -2.2189
H 0.8842 -2.2780 1.7138
C 0.8182 -1.3448 -0.2090
O -2.6211 0.6211 2.5300
H 3.2337 0.6532 -1.4646
H -0.2521 1.4688 -0.6006
C 1.4791 -0.5192 -1.1264
H -1.7551 2.9734 0.3657
SMILES: Cc1nc(OCc2ccccc2CCO)co1

34
C12H13FN4O4
H -2.1956 2.8411 1.9008
C -3.0354 1.4475 0.4701
C 1.8504 0.8928 3.2172
N 0.7858 -1.4385 -0.9745
H -1.9311 3.2817 0.2038
C -1.9793 2.4447 0.9114
N 2.3981 -0.5975 1.2861
C 1.8162 -2.2523 -1.1168
H 0.7261 0.9375 -0.1154
H -0.2527 2.1397 -0.9989
O -0.8480 -0.2267 -2.0332
O 1.4186 -1.4814 3.0504
H -3.9990 1.9493 0.3757
C 0.5689 -1.5532 -3.3460
C -2.6351 0.8073 -0.8569
F 2.0893 -2.9270 -4.4407
C -1.2356 0.2498 -0.7269
H -3.1370 0.6789 1.2385
H 0.0763 -1.2724 -4.2607
N 1.5493 -2.5245 2.1235
N 2.3009 -2.7815 -2.2227
H -1.2098 -0.5815 -0.0228
O -0.6992 1.8348 1.0021
C 1.6443 -2.4134 -3.3057
C -0.2763 1.3340 -0.2537
C 2.1242 -1.9247 1.1256
C 1.9296 -0.3847 2.4761
H 1.7755 0.7059 4.2842
H -3.3299 0.0187 -1.1436
O 2.4719 -2.6155 0.0153
C 0.1765 -1.0761 -2.0961
H -2.6384 1.5582 -1.6510
H 0.9688 1.4389 2.8814
H 2.7316 1.4900 3.0034
SMILES: Cc1nc(Oc2nc(F)cc(O[C@@H]3CCCOC3)n2)no1